**Geometry, computed (gas phase, Å, at the energy minimum)**

Nc1ncc(C=O)cn1, C5H5N3O

Rotational constants (GHz): 5.366, 1.059, 0.884

14
C5H5N3O
C 0.63 0.47 -0.97
C -0.63 -0.11 -0.96
C -1.10 -0.55 0.28
N -0.40 -0.42 1.39
H -0.93 0.14 -3.10
N 1.37 0.62 0.13
H 1.07 0.83 -1.89
O -2.51 -0.77 -2.25
N 1.52 0.33 2.39
H 1.18 -0.09 3.24
C 0.81 0.17 1.26
H 2.46 0.66 2.33
C -1.41 -0.26 -2.19
H -2.07 -1.02 0.35

Nc1ncc(F)cn1, C4H4FN3

Rotational constants (GHz): 5.964, 1.566, 1.241

12
C4H4FN3
N 0.15 1.03 0.70
H -0.74 -1.62 -1.90
C 0.63 -0.22 0.70
N 0.34 -1.19 -0.19
H -1.08 2.34 -0.32
N 1.53 -0.54 1.68
C -0.49 -0.86 -1.17
C -0.68 1.34 -0.29
H 1.68 -1.51 1.84
H 1.54 0.07 2.47
F -1.86 0.74 -2.25
C -1.02 0.41 -1.26

O=C(O)c1cnc(CO)nc1, C6H6N2O3

Rotational constants (GHz): 3.501, 0.590, 0.507

17
C6H6N2O3
C -0.93 -0.82 -0.22
H 0.43 -0.76 -4.33
H 0.25 2.05 2.68
O 0.63 -0.37 -3.47
H 1.33 0.70 3.03
C 0.32 0.96 2.69
N -0.80 -0.39 1.04
H 1.61 0.90 -1.60
C 0.18 0.48 1.28
C 0.91 0.52 -0.86
O -1.11 -1.68 -2.93
H -1.18 -0.18 3.02
O -0.65 0.42 3.55
H -1.72 -1.53 -0.44
C -0.08 -0.38 -1.23
C -0.26 -0.89 -2.60
N 1.05 0.96 0.38

O=C(O)c1ncc(-c2ccccc2)cn1, C11H8N2O2

Rotational constants (GHz): 2.367, 0.267, 0.245

23
C11H8N2O2
C 0.75 1.74 1.21
H 1.01 -1.37 -1.29
H 2.66 4.26 -0.00
H 2.32 2.96 -2.09
H -1.76 0.47 1.42
O -3.50 -3.92 0.74
C 0.56 1.00 0.04
C -2.50 -3.76 0.11
C 2.08 3.35 0.01
H -1.17 -4.33 -1.07
N -2.13 -1.47 0.86
C -0.24 -0.24 0.06
N -0.61 -2.48 -0.66
H 1.65 3.46 2.11
C -1.40 -0.36 0.83
H 0.98 0.90 -2.06
O -1.98 -4.71 -0.68
C -1.70 -2.48 0.11
H 0.33 1.38 2.15
C 0.12 -1.36 -0.68
C 1.51 2.90 1.20
C 1.89 2.62 -1.16
C 1.14 1.45 -1.15

O=C(O)c1ncc(Br)cn1, C5H3BrN2O2

Rotational constants (GHz): 4.008, 0.388, 0.354

13
C5H3BrN2O2
H 2.25 0.03 -1.27
N -1.11 0.70 0.42
Br 1.60 2.92 -1.72
O -2.21 -1.54 1.68
C 0.73 1.51 -0.84
C -0.49 1.69 -0.21
O -0.46 -2.77 1.06
C -1.16 -1.63 1.12
N 0.68 -0.75 -0.17
H 0.35 -2.58 0.55
H -0.98 2.66 -0.22
C 1.30 0.24 -0.80
C -0.49 -0.48 0.41

O=C(O)c1ncc(F)cn1, C5H3FN2O2

Rotational constants (GHz): 4.004, 0.830, 0.687

13
C5H3FN2O2
C 0.51 -1.36 -1.72
O 0.37 -1.16 -2.89
C 0.12 -0.36 -0.65
F -0.85 2.20 2.21
C -0.52 1.33 1.25
N -0.40 0.79 -1.04
N 0.35 -0.75 0.61
C -0.73 1.65 -0.08
C 0.03 0.11 1.57
O 1.04 -2.49 -1.23
H 1.04 -2.40 -0.27
H -1.16 2.60 -0.36
H 0.20 -0.18 2.60